# Enthalpies of homolysis of C#Cc1cc(C(C)C)no1, calculated (isolated molecules, 298.15 K, ±0.5 kcal/mol)

| bond | radicals formed | enthalpy of homolysis (kcal/mol) |
| --- | --- | --- |
| C-C | [C]#C + CC(C)c1c[c]on1 | 143.7 |
| C-H | [C]#Cc1cc(C(C)C)no1 + [H] | 131.0 |
| C-H | C#Cc1[c]c(C(C)C)no1 + [H] | 121.3 |
| C-C | C#Cc1c[c]no1 + C[CH]C | 108.0 |
| C-H | C#Cc1cc(C([CH2])C)no1 + [H] | 102.1 |
| C-H | C#Cc1cc([C](C)C)no1 + [H] | 87.8 |
| C-C | C#Cc1cc([CH]C)no1 + [CH3] | 79.5 |